Computed forces (±0.009 eV/Å), one bond to hydrogen stretched or pressed. Atoms in the order of the SMILES, hydrogens last

molecule,bond,relaxed length (Å),length (Å),"force on H, away from its neighbour (eV/Å)",energy above the relaxed shape (eV)
CC(C)(C)[C@H]1C(=O)NC(=O)[C@@H]1OC(F)(F)F,C11–H28,1.09,0.96,6.39,0.37
C=C[C@H](NC(C)=O)O/C=C/CN,C6–H20,1.09,1.00,3.83,0.15